# Vibrations of C=C[C@H](O/C=C/c1ccc(Cl)cc1)[S@@](C)=O, C12H13ClO2S (computed, isolated molecules, harmonic)

Harmonic vibrations (cm^-1): 21, 30, 37, 59, 85, 97, 135, 156, 190, 194, 214, 246, 259, 302, 306, 333, 342, 377, 416, 432, 472, 517, 522, 544, 635, 643, 690, 708, 727, 781, 815, 842, 850, 867, 930, 951, 962, 965, 970, 985, 996, 1017, 1020, 1033, 1097, 1119, 1123, 1152, 1182, 1200, 1232, 1243, 1298, 1321, 1325, 1332, 1336, 1360, 1389, 1435, 1452, 1455, 1465, 1532, 1611, 1644, 1691, 1712, 3016, 3052, 3161, 3162, 3167, 3172, 3178, 3180, 3183, 3204, 3210, 3212, 3260
Zero-point energy: 583.4 kJ/mol
Entropy at 298.15 K (vibrations below 60 cm^-1 counted as 60): 551.0 J/(mol K)
Rotational constants (GHz): 1.113, 0.149, 0.137